## Geometry (computed, gas phase, Å, at the energy minimum)

38
C14H15N7O2
N -3.477 -2.471 -2.501
H -5.448 -2.758 -2.992
H 0.189 4.384 3.369
H 1.069 5.249 2.116
H -0.891 3.460 1.373
C 3.257 3.822 3.487
H 5.149 2.963 4.088
O 0.168 -2.593 -2.361
H 0.314 -4.053 -0.892
N 2.826 1.199 2.663
H 0.629 3.518 0.473
C 0.574 1.914 1.889
N -4.253 -3.911 -4.220
C -1.127 -2.236 -2.081
H -0.061 -4.650 -2.533
C -4.428 -3.033 -3.226
C -2.224 -2.838 -2.828
C -2.977 -4.204 -4.446
H 1.566 -4.040 -2.157
C 4.184 2.781 3.636
N -1.924 -3.712 -3.797
C 1.918 2.143 2.524
C 0.184 3.335 1.452
O -1.581 0.893 0.549
C 2.067 3.483 2.895
C -0.483 0.430 0.311
H 3.495 4.826 3.810
C -1.336 -1.244 -1.195
H -2.769 -4.912 -5.238
C 0.841 4.258 2.501
N -0.291 -0.648 -0.538
H -0.135 1.566 2.650
H 1.483 0.334 0.896
C 0.505 -3.921 -1.958
N 0.676 0.938 0.829
N 3.994 1.528 3.236
H 0.637 -0.932 -0.806
H -2.321 -0.866 -0.978
SMILES: CO/C(=C\NC(=O)N[C@@H]1CCc2ccnnc21)c1ncncn1